Distorted molecules, calculated positions (nm) and forces (kJ/mol/nm, ±9). Atoms in the order of the SMILES, hydrogens last

N#Cc1ccc(/C=N/OC(=O)CCF)cc1

Energy above the relaxed shape: 474.2 kJ/mol

{"atoms": ["N", "C", "C", "C", "C", "C", "C", "N", "O", "C", "O", "C", "C", "F", "C", "C", "H", "H", "H", "H", "H", "H", "H", "H", "H"],
 "positions": [[-0.4699, 0.4693, 0.2008], [-0.3852, 0.4028, 0.1721], [-0.2659, 0.3167, 0.1467], [-0.1583, 0.312, 0.2247], [-0.0627, 0.232, 0.1933], [-0.0692, 0.1241, 0.1076], [0.0373, 0.0358, 0.0548], [0.0166, -0.0677, -0.0272], [0.1337, -0.1473, -0.0167], [0.1329, -0.2426, -0.1319], [0.0535, -0.2335, -0.2269], [0.2527, -0.3338, -0.1273], [0.3155, -0.3561, -0.2695], [0.3657, -0.2393, -0.3146], [-0.1975, 0.111, 0.0245], [-0.3104, 0.2048, 0.0604], [-0.1333, 0.3895, 0.2892], [0.0432, 0.23, 0.2279], [0.1368, 0.0327, 0.1224], [0.2241, -0.4162, -0.0784], [0.3404, -0.2781, -0.0593], [0.2309, -0.3679, -0.3223], [0.3894, -0.4292, -0.2584], [-0.2176, 0.0265, -0.0501], [-0.386, 0.1874, 0.0118]],
 "forces": [[-4246.0, 3152.0, 1155.0], [5867.0, -3220.0, -833.0], [-7190.0, -1864.0, -2107.0], [-1136.0, 3365.0, 781.0], [6944.0, -5508.0, -944.0], [-4120.0, -979.0, -5439.0], [1648.0, -1831.0, 2282.0], [769.0, 2350.0, 2024.0], [-646.0, -1813.0, -2592.0], [-1481.0, 2253.0, -1878.0], [2269.0, -419.0, 3315.0], [3694.0, 4978.0, 65.0], [-682.0, 1617.0, 3688.0], [1017.0, 961.0, -129.0], [-1146.0, 1275.0, 2575.0], [13476.0, 202.0, 4169.0], [-154.0, 1282.0, 1150.0], [-972.0, 951.0, 753.0], [-1872.0, 209.0, -1772.0], [-719.0, -3336.0, 1544.0], [-2322.0, -1402.0, -1493.0], [-2344.0, -1682.0, -2613.0], [877.0, -1171.0, -520.0], [586.0, 1295.0, 1242.0], [-8118.0, -664.0, -4426.0]]}

O=C[C@@H](/C=C\c1ccncc1)C(=O)O

Energy above the relaxed shape: 40.6 kJ/mol

{"atoms": ["O", "C", "C", "C", "C", "C", "C", "C", "N", "C", "C", "C", "O", "O", "H", "H", "H", "H", "H", "H", "H", "H", "H"],
 "positions": [[-0.0526, 0.1162, -0.2747], [-0.0377, 0.0006, -0.2623], [0.0404, -0.0676, -0.1536], [-0.0565, -0.1388, -0.0674], [-0.1, -0.0989, 0.0536], [-0.0676, 0.022, 0.1248], [-0.056, 0.0199, 0.2659], [-0.0231, 0.1332, 0.3337], [-0.0042, 0.2545, 0.2798], [-0.0178, 0.258, 0.1425], [-0.0481, 0.1479, 0.0657], [0.1351, -0.1656, -0.2133], [0.0995, -0.2577, -0.277], [0.2659, -0.136, -0.1896], [-0.0823, -0.0707, -0.3379], [0.0933, 0.0092, -0.0996], [-0.0908, -0.2302, -0.1059], [-0.1657, -0.1673, 0.1068], [-0.0719, -0.0697, 0.32], [-0.0143, 0.1352, 0.4479], [-0.002, 0.3554, 0.1009], [-0.0606, 0.1603, -0.0352], [0.3204, -0.2057, -0.2303]],
 "forces": [[-210.0, 2592.0, 150.0], [-276.0, -2845.0, -1486.0], [437.0, 915.0, 586.0], [-157.0, 607.0, 1131.0], [-231.0, -723.0, -573.0], [431.0, 1214.0, 1304.0], [-188.0, -500.0, -1464.0], [290.0, 1668.0, 2498.0], [-154.0, -449.0, -1817.0], [302.0, 39.0, 2273.0], [63.0, -740.0, 1575.0], [1385.0, 1277.0, 699.0], [-588.0, -1955.0, -1270.0], [-308.0, -143.0, -15.0], [199.0, 263.0, 524.0], [220.0, 168.0, 232.0], [-414.0, -1069.0, -376.0], [63.0, 35.0, -91.0], [-104.0, -727.0, 340.0], [-128.0, -369.0, -1709.0], [-40.0, 223.0, -357.0], [-229.0, 277.0, -2241.0], [-363.0, 244.0, 89.0]]}

O=C(O)CCC(=O)/C=C\[SiH3]

Energy above the relaxed shape: 15.4 kJ/mol

{"atoms": ["O", "C", "O", "C", "C", "C", "O", "C", "C", "Si", "H", "H", "H", "H", "H", "H", "H", "H", "H", "H"],
 "positions": [[-0.069, -0.2578, -0.0398], [-0.1221, -0.1944, -0.1271], [-0.2487, -0.2165, -0.1669], [-0.0569, -0.0851, -0.2073], [0.0716, -0.0388, -0.1421], [0.047, 0.0329, -0.0118], [-0.0655, 0.0627, 0.0248], [0.1646, 0.0684, 0.0705], [0.1486, 0.1345, 0.1862], [-0.0167, 0.1886, 0.2573], [-0.2823, -0.2884, -0.1118], [-0.0377, -0.1251, -0.3069], [-0.1349, 0.0048, -0.2191], [0.126, 0.0297, -0.2076], [0.1382, -0.1231, -0.1226], [0.2624, 0.039, 0.0341], [0.2383, 0.1577, 0.2426], [0.0181, 0.2572, 0.384], [-0.1032, 0.0746, 0.2911], [-0.0848, 0.2869, 0.1715]],
 "forces": [[39.0, -8.0, 14.0], [-126.0, 102.0, -32.0], [-12.0, -39.0, 19.0], [-1449.0, 1745.0, -223.0], [-74.0, 67.0, -34.0], [-72.0, 23.0, 33.0], [69.0, -9.0, -1.0], [17.0, 23.0, 34.0], [-20.0, -26.0, -37.0], [-1.0, 13.0, 1.0], [11.0, 14.0, -17.0], [-58.0, 73.0, -16.0], [1672.0, -1948.0, 258.0], [1.0, -2.0, -3.0], [-7.0, -24.0, -2.0], [-4.0, 1.0, -2.0], [15.0, 3.0, 4.0], [1.0, 0.0, 1.0], [-6.0, -5.0, 0.0], [0.0, -2.0, 1.0]]}

CC(C)(C)C[C@@H](C#N)c1ccc(Cl)cc1

Energy above the relaxed shape: 69.6 kJ/mol

{"atoms": ["C", "C", "C", "C", "C", "C", "C", "N", "C", "C", "C", "C", "Cl", "C", "C", "H", "H", "H", "H", "H", "H", "H", "H", "H", "H", "H", "H", "H", "H", "H", "H"],
 "positions": [[0.2879, -0.0697, -0.0653], [0.173, -0.1259, 0.0181], [0.197, -0.0949, 0.1658], [0.168, -0.2776, 0.0], [0.0368, -0.0709, -0.0265], [0.0199, 0.0828, -0.0262], [0.0837, 0.1465, -0.1534], [0.1241, 0.1885, -0.2424], [-0.1266, 0.1205, -0.0157], [-0.1869, 0.1196, 0.1101], [-0.3222, 0.1472, 0.1246], [-0.3977, 0.1756, 0.0115], [-0.5665, 0.2098, 0.0282], [-0.3398, 0.1774, -0.1145], [-0.204, 0.1499, -0.1275], [0.3017, 0.0373, -0.0494], [0.3811, -0.1194, -0.038], [0.271, -0.0854, -0.1719], [0.2911, -0.1393, 0.1986], [0.117, -0.1358, 0.2278], [0.2036, 0.0123, 0.1847], [0.0853, -0.321, 0.0562], [0.1552, -0.3037, -0.1051], [0.2606, -0.3233, 0.0351], [0.0131, -0.1074, -0.1267], [-0.0396, -0.1112, 0.0405], [0.0717, 0.1243, 0.0603], [-0.1276, 0.0973, 0.1978], [-0.3688, 0.1471, 0.222], [-0.4, 0.2004, -0.2011], [-0.1584, 0.1527, -0.2256]],
 "forces": [[-18.0, 12.0, 1.0], [10.0, -14.0, -11.0], [9.0, -8.0, -13.0], [28.0, 7.0, 11.0], [53.0, 177.0, -123.0], [665.0, 627.0, -1404.0], [-6237.0, -6417.0, 13501.0], [5332.0, 5531.0, -11704.0], [139.0, 43.0, -159.0], [-3.0, 5.0, -1.0], [12.0, -3.0, -22.0], [10.0, -6.0, -16.0], [3.0, 3.0, 7.0], [-1.0, 4.0, 5.0], [-23.0, -5.0, 32.0], [-1.0, -2.0, 8.0], [-7.0, 6.0, -3.0], [3.0, -9.0, -6.0], [-9.0, 1.0, 5.0], [-1.0, -1.0, 6.0], [1.0, 7.0, 1.0], [-7.0, -6.0, 5.0], [-7.0, -2.0, -4.0], [-7.0, -2.0, -6.0], [-7.0, -23.0, 12.0], [-2.0, 14.0, 0.0], [62.0, 65.0, -133.0], [3.0, -1.0, 11.0], [0.0, -1.0, -2.0], [3.0, -1.0, 7.0], [-3.0, -1.0, -6.0]]}